Calculated geometry and vibrations of CC(=O)CC(=O)SCC(N)=O, C6H9NO3S (gas phase, Å, at the energy minimum)

Frequencies (harmonic, cm-1): 19, 38, 58, 71, 126, 152, 161, 201, 221, 291, 385, 397, 425, 477, 518, 534, 541, 595, 611, 700, 748, 807, 819, 882, 897, 908, 1006, 1052, 1077, 1112, 1176, 1190, 1258, 1262, 1300, 1385, 1398, 1446, 1463, 1478, 1485, 1630, 1706, 1776, 1783, 3044, 3066, 3084, 3119, 3142, 3164, 3169, 3570, 3718
Zero-point energy: 95.3 kcal/mol
Entropy at 298.15 K (vibrations below 60 cm^-1 counted as 60): 467.9 J/(mol K)
Rotational constants (GHz): 1.706, 0.519, 0.488

20
CC(=O)CC(=O)SCC(N)=O C6H9NO3S
H 1.1282 -2.5038 0.0305
C -2.4394 1.7730 -0.1574
H 2.2954 -0.3013 1.3617
H 3.4272 -1.5353 0.8359
O 2.5101 -0.2740 -1.7682
H 3.7422 0.1632 0.4094
O -0.1835 -0.4362 1.0946
C 2.1950 -0.7764 -0.7166
C 2.9700 -0.5852 0.5550
H -2.5937 -0.1302 0.8904
S -1.5235 -0.6306 -1.1663
C -0.1991 -0.8671 -0.0404
N -1.4626 2.2047 0.6751
C 0.9478 -1.6581 -0.6337
H -1.1919 3.1695 0.6194
H -3.6707 0.0788 -0.5214
C -2.6823 0.2730 -0.1168
O -3.0910 2.5022 -0.8769
H -0.8829 1.5412 1.1598
H 0.7047 -2.0075 -1.6341